Computed enthalpies of isomers (gas phase, 298.15 K):

C7H12N2O3 (±0.5 kcal/mol):

isomer: enthalpy above the lowest of these (kcal/mol)
C#C[C@@]1(O)CN[C@](O)(CO)NC1: 72.5
CCO[C@H](CC)Oc1ncon1: 65.6
NCO[C@]12CC[C@@H](C(N)=O)[C@H]1O2: 40.6
CC(=O)[C@]1(N)C[C@@H](C)N1C(=O)O: 20.1
NC(=O)[C@H]1CCCN[C@H]1C(=O)O: 0.0

C6H12N2O2 (±0.2 kcal/mol):

NN[C@H]1CCC[C@H]1C(=O)O: 0.6
NN[C@H]1CCC[C@@H]1C(=O)O: 0.0

C5H10O3S (±0.4 kcal/mol):

COCC(=O)[C@H](O)SC: 20.0
COCC(=O)C[C@H](O)S: 18.4
CO[C@](O)(C=O)CSC: 17.0
CO[C@H](O)C(=O)CSC: 14.6
CSCC(=O)[C@H](O)CO: 8.3
O=C(CCCO)[C@H](O)S: 7.0
O=C(CS)[C@H](O)CCO: 6.4
CC(=O)C[C@H](O)[C@@H](O)S: 0.0

C12H21NO (±0.2 kcal/mol):

CO[C@H]1CN[C@H]2CCCC[C@@]23CC[C@H]13: 26.2
CO[C@H]1CN[C@H]2CCCC[C@]23CC[C@@H]13: 8.4
CO[C@H]1CN[C@H]2CCCC[C@@]23CC[C@@H]13: 0.5
CO[C@H]1CN[C@H]2CCCC[C@]23CC[C@H]13: 0.0

C5H7F2NO (±0.19 kcal/mol):

O=C(CCF)/N=C\CF: 0.2
O=C(CCF)/N=C/CF: 0.0

C12H11BClF5O3 (±0.3 kcal/mol):

OB(OC(F)F)c1cc(O[C@H]2CC[C@@H]2C(F)(F)F)ccc1Cl: 1.4
OB(OC(F)F)c1cc(O[C@H]2CC[C@H]2C(F)(F)F)ccc1Cl: 0.0

C6H11ClN4OSi (±0.6 kcal/mol):

C[Si](C)(C)ONc1nncnc1Cl: 40.4
C[Si](C)(C)c1nnc(Cl)n1C(N)=O: 0.0

C11H22NP (±0.2 kcal/mol):

CP(C)[C@@]1(N)C[C@@H]2CCCC[C@@H]2C1: 1.0
CP(C)[C@]1(N)C[C@@H]2CCCC[C@@H]2C1: 0.8
CP(C)C1(N)C[C@H]2CCCC[C@@H]2C1: 0.0